Enthalpies of isomers (computed, gas phase, 298.15 K)

C10H11NO2 (±0.6 kcal/mol):

isomer,ΔH relative to the lowest isomer listed (kcal/mol)
O=[N+]([O-])/C=C/CCc1ccccc1,78.6
C/C=C/Cc1ccc([N+](=O)[O-])cc1,76.6
CC/C=C/c1ccc([N+](=O)[O-])cc1,74.8
Cc1ccc(/C=C/C[N+](=O)[O-])cc1,74.4
C=C[C@H](C=O)N/C=C/c1ccco1,55.3
CO[C@H](C=O)/C=C/c1ccncc1,43.2
C=CO[C@H](O)/C=C/c1ccncc1,42.4
O=C[C@H](/C=C\CO)c1ccncc1,36.9
N/C=C\[C@H](C=O)Oc1ccccc1,32.7
Nc1ccc(/C=C/[C@H](O)C=O)cc1,22.6
Nc1ccc([C@H](C=O)/C=C\O)cc1,22.4
Nc1ccc(C/C=C/C(=O)O)cc1,0.0

C4H5ClO2 (±0.3 kcal/mol):

isomer,ΔH relative to the lowest isomer listed (kcal/mol)
COC(=C=O)CCl,52.7
O=C[C@H]1O[C@@H]1CCl,44.5
O=C[C@H](O)/C=C\Cl,32.5
O=CC[C@H](Cl)C=O,23.1
O=C(Cl)/C=C/CO,22.1
C=CC(=O)OCCl,19.1
COC(=O)/C=C/Cl,18.4
CC(=O)C(=O)CCl,17.6
CC(=O)O/C=C\Cl,17.6
CC(=O)CC(=O)Cl,6.8
O=C1OCC[C@H]1Cl,5.8
O=C1CC[C@H](Cl)O1,0.0

C5H9F3O (±0.4 kcal/mol):

isomer,ΔH relative to the lowest isomer listed (kcal/mol)
COC[C@H](F)CC(F)F,13.0
COC[C@H](C)C(F)(F)F,0.2
COCCCC(F)(F)F,0.0

C9H10ClNO (±0.2 kcal/mol):

isomer,ΔH relative to the lowest isomer listed (kcal/mol)
COc1ccc([C@H]2C[N@@]2Cl)cc1,2.3
COc1ccc([C@H]2C[N@]2Cl)cc1,0.0

C7H12N4O2S (±0.6 kcal/mol):

isomer,ΔH relative to the lowest isomer listed (kcal/mol)
CO[C@H](CNCc1nnns1)C(C)=O,60.7
CO[C@H]1NCCC[C@H]1Oc1nnns1,57.8
CS(=O)(=O)c1ncncc1CCNN,48.7
O[C@H](CO[C@H]1CCNC1)c1nnsn1,46.8
Cc1nncc(N(C)CS(C)(=O)=O)n1,40.3
COC(=O)CC[C@H](S)Cc1nn[nH]n1,30.4
CN(C)c1nc(N)cc(S(C)(=O)=O)n1,9.3
CC(=O)N[C@H](C)Oc1nc(CN)ns1,0.0

C10H20N2O5S (±0.8 kcal/mol):

isomer,ΔH relative to the lowest isomer listed (kcal/mol)
CS(=O)(=O)C[C@H](C[N+](=O)[O-])N1CCC[C@H]1CCO,73.2
COC(=O)[C@H]1COCN[C@@H]1C(C)(C)CS(N)(=O)=O,0.0